# Conformers (calculated, isolated molecules, atoms numbered as in the SMILES, hydrogens last, ±0.4 kJ/mol)

## CO[C@H]1N[C@H]2CC[C@](C)(Br)[C@@]2(NS(=O)(=O)[C@H]2CC[C@H](C)C2)[C@@H]1N

conformer: shape, energy above the lowest (kJ/mol)
- 1: C1-O2-C3-N4 66°; C8-C11-N12-S13 -159°; C11-N12-S13-O14 -75°; N12-S13-C16-C17 -177°; C11-C22-N23-H50 -84°; hydrogen bond N23-H···O14 2.21 Å, 0.00
- 2: C1-O2-C3-N4 79°; C8-C11-N12-S13 -175°; C11-N12-S13-O14 -48°; N12-S13-C16-C17 61°; C11-C22-N23-H50 -72°; hydrogen bond N23-H···O14 2.10 Å, 10.87
- 3: C1-O2-C3-N4 171°; C8-C11-N12-S13 -159°; C11-N12-S13-O14 -74°; N12-S13-C16-C17 177°; C11-C22-N23-H50 -84°; hydrogen bond N23-H···O14 2.19 Å, 12.35
- 4: C1-O2-C3-N4 68°; C8-C11-N12-S13 -161°; C11-N12-S13-O14 -76°; N12-S13-C16-C17 176°; C11-C22-N23-H50 68°; hydrogen bond N23-H···O14 2.18 Å, 13.21
- 5: C1-O2-C3-N4 -66°; C8-C11-N12-S13 -161°; C11-N12-S13-O14 -14°; N12-S13-C16-C17 57°; C11-C22-N23-H50 64°; hydrogen bond N23-H···O14 2.29 Å, 17.18

## CO[C@H]1N[C@H]2CC[C@@](C)(Br)[C@]2(NS(=O)(=O)[C@@H]2CC[C@@H](C)C2)[C@@H]1N

- 1: C1-O2-C3-N4 63°; C8-C11-N12-S13 -94°; C11-N12-S13-O14 3°; N12-S13-C16-C17 -178°; C11-C22-N23-H50 -166°; hydrogen bond N12-H···N4 2.12 Å, 0.00
- 2: C1-O2-C3-N4 67°; C8-C11-N12-S13 155°; C11-N12-S13-O14 -46°; N12-S13-C16-C17 178°; C11-C22-N23-H50 75°; hydrogen bond N4-H···O14 1.99 Å, 0.56
- 3: C1-O2-C3-N4 67°; C8-C11-N12-S13 156°; C11-N12-S13-O14 -175°; N12-S13-C16-C17 178°; C11-C22-N23-H50 169°; hydrogen bond N4-H···O15 1.97 Å, 11.00
- 4: C1-O2-C3-N4 68°; C8-C11-N12-S13 171°; C11-N12-S13-O14 140°; N12-S13-C16-C17 -55°; C11-C22-N23-H50 -171°; hydrogen bond N4-H···O15 2.08 Å, 14.82
- 5: C1-O2-C3-N4 67°; C8-C11-N12-S13 86°; C11-N12-S13-O14 54°; N12-S13-C16-C17 68°; C11-C22-N23-H50 176°; hydrogen bond N4-H···O14 1.95 Å, 16.70

## C=C[C@H](CC(C)=O)S/C=C/P(C)C

- 1: C1-C2-C3-C4 7°; C2-C3-C4-C5 174°; C3-C4-C5-C6 123°; C2-C3-S8-C9 65°; C3-S8-C9-C10 156°, 0.00
- 2: C1-C2-C3-C4 7°; C2-C3-C4-C5 172°; C3-C4-C5-C6 120°; C2-C3-S8-C9 -151°; C3-S8-C9-C10 -153°, 4.87
- 3: C1-C2-C3-C4 10°; C2-C3-C4-C5 61°; C3-C4-C5-C6 46°; C2-C3-S8-C9 62°; C3-S8-C9-C10 158°, 5.00
- 4: C1-C2-C3-C4 -125°; C2-C3-C4-C5 178°; C3-C4-C5-C6 -46°; C2-C3-S8-C9 -66°; C3-S8-C9-C10 174°, 5.84
- 5: C1-C2-C3-C4 -119°; C2-C3-C4-C5 173°; C3-C4-C5-C6 125°; C2-C3-S8-C9 69°; C3-S8-C9-C10 154°, 7.12